Proton affinities (computed, isolated molecules, 298.15 K, ±2 kJ/mol)

C=CCOc1ccc(O)c(F)c1:

ion formed,atom,proton affinity (kJ/mol)
C=CC[OH+]c1ccc(O)c(F)c1,O,800
C=CCOc1ccc([OH2+])c(F)c1,O,745

CSc1cncc2c1C(NC(C)=O)C2:

ion formed,atom,proton affinity (kJ/mol)
CSc1c[nH+]cc2c1C(NC(C)=O)C2,N,977
CSc1cncc2c1C(NC(C)=[OH+])C2,O,903

CS(=O)C1CCC1=O:

ion formed,atom,proton affinity (kJ/mol)
CS(=[OH+])C1CCC1=O,O,878

CC(=O)NC(C)(C)CC1CC1:

ion formed,atom,proton affinity (kJ/mol)
CC(=[OH+])NC(C)(C)CC1CC1,O,922